A distorted molecule: computed positions (Å) and forces (eV/Å, ±0.009); atoms in the order of the SMILES, hydrogens last

C=C(CO/C=C/OC(F)(F)F)CC(=O)O

Energy above the relaxed shape: 0.353 eV

atom x y z Fx Fy Fz
C1 -2.195 0.470 -0.801 -0.044 0.019 0.000
C2 -0.908 0.276 -1.086 0.022 -0.028 -0.006
C3 -0.295 -1.098 -0.996 0.081 0.024 0.046
O4 1.055 -1.070 -0.536 0.008 -0.128 -0.129
C5 1.249 -0.800 0.772 -0.215 -0.161 -0.486
C6 0.325 -0.479 1.677 0.010 -0.096 -1.699
O7 0.834 -0.086 2.862 -1.302 -1.685 4.462
C8 0.249 -0.902 3.947 0.835 1.081 -1.018
F9 0.726 -0.457 5.094 0.009 0.082 -0.546
F10 0.552 -2.195 3.836 0.081 0.637 -0.285
F11 -1.085 -0.817 3.982 0.578 0.212 -0.318
C12 -0.011 1.388 -1.536 -0.022 0.007 0.014
C13 0.609 1.149 -2.888 0.007 0.027 0.021
O14 0.321 0.270 -3.655 0.000 -0.012 -0.017
O15 1.546 2.078 -3.160 -0.005 -0.009 -0.018
H16 -2.660 1.438 -0.928 0.003 -0.003 -0.001
H17 -2.819 -0.338 -0.444 0.013 0.007 -0.004
H18 -0.894 -1.748 -0.354 -0.011 0.000 -0.002
H19 -0.231 -1.530 -1.990 -0.009 -0.006 -0.015
H20 2.292 -0.852 1.050 -0.015 0.066 -0.003
H21 -0.733 -0.366 1.511 -0.037 -0.013 -0.001
H22 -0.563 2.328 -1.586 0.009 -0.016 -0.005
H23 0.802 1.542 -0.825 0.007 -0.006 0.002
H24 1.884 1.874 -4.042 -0.001 0.001 0.009